Bond dissociation enthalpies, computed (gas phase, 298.15 K, some bonds left out, from a machine-learned potential, ±1.9 kJ/mol):

C1COC2CSNC2C1

| bond | radicals formed | bond dissociation enthalpy (kJ/mol) |
| --- | --- | --- |
| N-H | C1COC2CS[N]C2C1 + [H] (hydrogen atom) | 332 |
| C-H | [CH]1SNC2CCCOC12 + [H] (hydrogen atom) | 386 |
| C-H | C1CO[C]2CSNC2C1 + [H] (hydrogen atom) | 404 |
| C-H | [CH]1CCC2NSCC2O1 + [H] (hydrogen atom) | 405 |
| C-H | C1COC2CSN[C]2C1 + [H] (hydrogen atom) | 406 |
| C-H | [CH]1CCOC2CSNC12 + [H] (hydrogen atom) | 415 |
| C-H | [CH]1COC2CSNC2C1 + [H] (hydrogen atom) | 416 |

CP(C)CC(N)(O)O

| bond | radicals formed | bond dissociation enthalpy (kJ/mol) |
| --- | --- | --- |
| C-P | C[P]C + [CH2]C(N)(O)O | 315 |
| C-P | [CH3] (methyl radical) + C[P]CC(N)(O)O | 316 |
| C-C | [CH2]P(C)C + N[C](O)O | 352 |
| C-N | CP(C)C[C](O)O + [NH2] (amino radical) | 382 |
| C-H | [CH2]P(C)CC(N)(O)O + [H] (hydrogen atom) | 407 |
| C-H | CP(C)[CH]C(N)(O)O + [H] (hydrogen atom) | 408 |
| C-O | CP(C)C[C](N)O + [OH] (hydroxyl radical) | 423 |
| N-H | CP(C)CC([NH])(O)O + [H] (hydrogen atom) | 436 |
| O-H | CP(C)CC(N)([O])O + [H] (hydrogen atom) | 449 |

COC(O)CCCO

| bond | radicals formed | bond dissociation enthalpy (kJ/mol) |
| --- | --- | --- |
| C-O | [CH3] (methyl radical) + [O]C(O)CCCO | 349 |
| C-C | [CH2]CC(O)OC + [CH2]O | 366 |
| C-C | CO[CH]O + [CH2]CCO | 380 |
| C-O | C[O] (methoxy radical) + O[CH]CCCO | 382 |
| C-C | [CH2]C(O)OC + [CH2]CO | 386 |
| C-H | COC(O)CC[CH]O + [H] (hydrogen atom) | 396 |
| C-O | [CH2]CCC(O)OC + [OH] (hydroxyl radical) | 400 |
| C-H | CO[C](O)CCCO + [H] (hydrogen atom) | 403 |
| C-H | COC(O)[CH]CCO + [H] (hydrogen atom) | 409 |
| C-H | [CH2]OC(O)CCCO + [H] (hydrogen atom) | 412 |
| C-H | COC(O)C[CH]CO + [H] (hydrogen atom) | 413 |
| C-O | CO[CH]CCCO + [OH] (hydroxyl radical) | 416 |
| O-H | COC(O)CCC[O] + [H] (hydrogen atom) | 443 |
| O-H | COC([O])CCCO + [H] (hydrogen atom) | 445 |

C=CC=CC(=O)S

| bond | radicals formed | bond dissociation enthalpy (kJ/mol) |
| --- | --- | --- |
| C-S | C=CC=C[C]=O + [SH] (sulfanyl radical) | 309 |
| S-H | C=CC=CC(=O)[S] + [H] (hydrogen atom) | 370 |
| C-C | [CH]=CC=C + O=[C]S | 397 |
| C-H | C=[C]C=CC(=O)S + [H] (hydrogen atom) | 410 |
| C-H | C=C[C]=CC(=O)S + [H] (hydrogen atom) | 427 |
| C-H | [CH]=CC=CC(=O)S + [H] (hydrogen atom) | 469 |
| C-H | C=CC=[C]C(=O)S + [H] (hydrogen atom) | 471 |
| C-C | [CH]=C (vinyl radical) + [CH]=CC(=O)S | 490 |

OB(O)C1=CCC1

| bond | radicals formed | bond dissociation enthalpy (kJ/mol) |
| --- | --- | --- |
| C-H | OB(O)C1=C[CH]C1 + [H] (hydrogen atom) | 368 |
| C-H | OB(O)C1=CC[CH]1 + [H] (hydrogen atom) | 384 |
| C-H | OB(O)C1=[C]CC1 + [H] (hydrogen atom) | 456 |
| O-H | [O]B(O)C1=CCC1 + [H] (hydrogen atom) | 483 |
| C-B | O[B]O + [C]1=CCC1 | 491 |
| B-O | [OH] (hydroxyl radical) + O[B]C1=CCC1 | 625 |

CCC1CCC(O)C1

| bond | radicals formed | bond dissociation enthalpy (kJ/mol) |
| --- | --- | --- |
| C-C | [CH2]C (ethyl radical) + OC1C[CH]CC1 | 358 |
| C-C | [CH3] (methyl radical) + [CH2]C1CCC(O)C1 | 373 |
| C-O | CCC1C[CH]CC1 + [OH] (hydroxyl radical) | 389 |
| C-H | CCC1CC[C](O)C1 + [H] (hydrogen atom) | 392 |
| C-H | CC[C]1CCC(O)C1 + [H] (hydrogen atom) | 398 |
| C-H | CCC1C[CH]C(O)C1 + [H] (hydrogen atom) | 406 |
| C-H | CCC1[CH]CC(O)C1 + [H] (hydrogen atom) | 406 |
| C-H | CCC1[CH]C(O)CC1 + [H] (hydrogen atom) | 411 |
| C-H | C[CH]C1CCC(O)C1 + [H] (hydrogen atom) | 413 |
| C-H | [CH2]CC1CCC(O)C1 + [H] (hydrogen atom) | 424 |
| O-H | CCC1CCC([O])C1 + [H] (hydrogen atom) | 437 |

CS(=O)CCOO

| bond | radicals formed | bond dissociation enthalpy (kJ/mol) |
| --- | --- | --- |
| O-O | CS(=O)CC[O] + [OH] (hydroxyl radical) | 199 |
| C-S | [CH3] (methyl radical) + O=[S]CCOO | 235 |
| C-S | C[S]=O + [CH2]COO | 243 |
| C-O | [CH2]CS(C)=O + [O]O | 300 |
| O-H | CS(=O)CCO[O] + [H] (hydrogen atom) | 374 |
| C-H | CS(=O)[CH]COO + [H] (hydrogen atom) | 417 |
| C-H | [CH2]S(=O)CCOO + [H] (hydrogen atom) | 426 |

NCC(O)C(=O)OCS

| bond | radicals formed | bond dissociation enthalpy (kJ/mol) |
| --- | --- | --- |
| C-C | [CH2]N + O=C([CH]O)OCS | 294 |
| C-S | [CH2]OC(=O)C(O)CN + [SH] (sulfanyl radical) | 314 |
| C-O | NCC(O)C([O])=O + [CH2]S | 351 |
| C-H | NC[C](O)C(=O)OCS + [H] (hydrogen atom) | 358 |
| S-H | NCC(O)C(=O)OC[S] + [H] (hydrogen atom) | 368 |
| C-N | [NH2] (amino radical) + [CH2]C(O)C(=O)OCS | 371 |
| C-C | NC[CH]O + O=[C]OCS | 374 |
| C-O | NC[CH]C(=O)OCS + [OH] (hydroxyl radical) | 385 |
| C-H | N[CH]C(O)C(=O)OCS + [H] (hydrogen atom) | 389 |
| C-H | NCC(O)C(=O)O[CH]S + [H] (hydrogen atom) | 414 |
| C-O | NCC(O)[C]=O + [O]CS | 422 |
| N-H | [NH]CC(O)C(=O)OCS + [H] (hydrogen atom) | 426 |
| O-H | NCC([O])C(=O)OCS + [H] (hydrogen atom) | 465 |